Distorted molecules, calculated positions (Å), relaxed positions (Å), forces (eV/Å, ±0.009) and work on the way back, half of force times distance (eV). Atoms in the order of the SMILES, hydrogens last

C/N=C(/CN)Cc1cccs1

23
positions, relaxed positions, forces, work
C 2.370 -0.325 -0.744 2.399 -0.316 -0.746 2.918 0.832 0.595 0.045
N 1.874 -0.161 0.561 1.852 -0.142 0.587 -3.636 -0.869 2.290 0.062
C 0.655 -0.607 0.882 0.697 -0.586 0.872 4.248 1.069 -1.113 0.106
C 0.143 -0.439 2.250 0.156 -0.376 2.271 0.443 3.064 0.946 0.109
N 0.905 0.530 3.134 0.915 0.494 3.142 1.416 -10.419 2.626 0.205
C -0.259 -1.319 -0.012 -0.245 -1.322 -0.058 0.003 1.224 -3.335 0.075
C -1.118 -0.335 -0.912 -1.092 -0.359 -0.842 1.287 -0.936 1.865 0.093
C -0.931 1.027 -1.078 -0.875 0.971 -1.076 2.668 -1.755 1.126 0.125
C -1.852 1.603 -1.898 -1.885 1.564 -1.886 -2.938 -2.662 -0.341 0.098
C -2.861 0.687 -2.216 -2.850 0.673 -2.252 -1.246 0.495 -1.905 0.024
S -2.528 -0.933 -1.664 -2.539 -0.885 -1.614 0.017 1.664 -0.142 0.036
H 2.795 0.638 -1.065 2.828 0.633 -1.065 -0.056 -0.241 0.045 0.000
H 1.731 -0.632 -1.477 1.683 -0.639 -1.504 -2.013 -0.966 -1.913 0.078
H 3.229 -1.020 -0.708 3.217 -1.035 -0.698 -0.316 0.249 -0.034 0.000
H -0.840 0.003 2.112 -0.866 0.002 2.184 -0.428 -0.122 0.223 0.014
H 0.014 -1.389 2.720 0.065 -1.363 2.737 0.037 -0.583 0.531 -0.002
H 0.933 1.348 2.801 0.873 1.438 2.780 -0.125 7.879 -3.617 0.396
H 1.916 0.188 3.065 1.893 0.239 3.073 -1.823 0.757 0.316 0.042
H -0.890 -1.929 0.542 -0.890 -1.966 0.544 -1.397 -1.027 1.071 0.020
H 0.278 -1.988 -0.700 0.309 -1.976 -0.733 0.024 0.177 0.187 -0.002
H -0.010 1.499 -0.713 -0.023 1.503 -0.680 -0.604 -0.094 0.003 0.004
H -1.890 2.588 -2.149 -1.893 2.603 -2.178 -0.111 2.476 -0.773 0.030
H -3.758 0.848 -2.918 -3.725 0.849 -2.854 1.629 -0.213 1.350 0.070

Sum of the work: 1.628 eV. Energy above the relaxed shape: 1.572 eV

CC(=O)OCO/C=C\c1ccc(F)cc1

26
positions, relaxed positions, forces, work
C -1.440 3.430 -0.994 -1.399 3.524 -0.963 4.183 6.497 -4.887 0.315
C -1.958 2.203 -0.692 -2.017 2.242 -0.499 0.049 3.070 8.231 0.853
O -2.568 1.380 -1.131 -2.515 1.402 -1.195 -3.119 -5.856 -4.538 -0.002
O -2.005 2.338 0.851 -1.937 2.137 0.857 -0.595 -4.626 -0.232 0.444
C -2.462 0.879 1.406 -2.384 0.901 1.389 2.930 1.960 0.626 0.131
O -1.379 -0.132 1.179 -1.433 -0.098 1.203 -5.552 1.506 -2.141 0.150
C -0.328 0.106 1.851 -0.307 0.040 1.968 0.593 1.636 5.227 0.258
C 0.811 -0.455 1.689 0.869 -0.503 1.641 3.884 -1.862 -2.285 0.212
C 1.167 -1.244 0.525 1.246 -1.253 0.443 2.374 -1.188 -1.609 0.165
C 2.467 -1.759 0.410 2.550 -1.759 0.373 3.063 -0.768 -0.493 0.136
C 3.058 -2.490 -0.761 2.998 -2.467 -0.733 -5.038 2.596 0.945 0.194
C 2.186 -2.639 -1.877 2.123 -2.663 -1.784 -3.746 4.201 7.994 0.439
F 2.555 -3.367 -2.766 2.545 -3.344 -2.863 2.009 -4.199 -6.459 0.255
C 0.739 -2.189 -1.770 0.828 -2.179 -1.760 3.436 -1.231 -2.596 0.134
C 0.422 -1.495 -0.632 0.390 -1.477 -0.646 -6.175 0.857 -0.452 0.110
H -1.518 3.747 -2.151 -1.581 3.648 -2.024 -0.194 -1.000 2.434 0.210
H -0.299 3.482 -0.869 -0.327 3.485 -0.772 -1.613 -0.346 0.200 0.032
H -1.830 4.319 -0.419 -1.806 4.361 -0.403 0.168 -1.495 -0.359 -0.032
H -3.364 0.518 0.903 -3.283 0.572 0.880 0.475 0.259 0.270 0.023
H -2.465 1.072 2.536 -2.555 1.095 2.447 -0.485 -0.267 -1.808 0.099
H -0.397 0.488 2.885 -0.437 0.599 2.887 -0.694 0.798 -0.624 0.058
H 1.698 -0.265 2.285 1.652 -0.360 2.375 -0.660 0.148 0.552 0.033
H 3.222 -1.570 1.240 3.225 -1.594 1.202 -1.174 -0.287 -0.912 0.019
H 4.026 -2.875 -0.802 4.002 -2.861 -0.789 1.358 -0.424 0.205 -0.018
H 0.109 -2.396 -2.769 0.176 -2.351 -2.605 1.110 0.695 2.837 0.285
H -0.776 -1.179 -0.597 -0.618 -1.098 -0.624 3.413 -0.672 -0.124 0.244

Sum of the work: 4.747 eV. Energy above the relaxed shape: 5.058 eV